## Calculated conformers (gas phase, atoms numbered as in the SMILES, hydrogens last, machine-learned potential, ±0.4 kJ/mol)

### OCC[C@H]1CCCC[C@H]1F

conformer: shape, ΔE (kJ/mol)
1: H11-O1-C2-C3 -176°; O1-C2-C3-C4 -54°; C2-C3-C4-C5 -178°; C3 on C4 equatorial; F10 on C9 axial, 0.0
2: H11-O1-C2-C3 -65°; O1-C2-C3-C4 -53°; C2-C3-C4-C5 180°; C3 on C4 equatorial; F10 on C9 axial, 1.4
3: H11-O1-C2-C3 71°; O1-C2-C3-C4 -80°; C2-C3-C4-C5 -64°; C3 on C4 equatorial; F10 on C9 axial, 2.7
4: H11-O1-C2-C3 -72°; O1-C2-C3-C4 59°; C2-C3-C4-C5 60°; C3 on C4 equatorial; F10 on C9 axial, 4.2
5: H11-O1-C2-C3 -62°; O1-C2-C3-C4 -173°; C2-C3-C4-C5 176°; C3 on C4 equatorial; F10 on C9 axial, 4.9

### Cc1cccc(NC(=O)N[C@]23CCC[C@@H](Cl)[C@H]2CCN3CCl)c1

1: C5-C6-N7-C8 -111°; C6-N7-C8-O9 165°; N7-C8-N10-C11 -178°; C8-N10-C11-C12 65°; C19-N20-C21-Cl22 -67°, 0.0
2: C5-C6-N7-C8 2°; C6-N7-C8-O9 -7°; N7-C8-N10-C11 -178°; C8-N10-C11-C12 -50°; C19-N20-C21-Cl22 -67°; N10 on C11 axial; N20 on C11 equatorial; Cl16 on C15 equatorial; C18 on C17 axial, 0.4
3: C5-C6-N7-C8 4°; C6-N7-C8-O9 4°; N7-C8-N10-C11 38°; C8-N10-C11-C12 167°; C19-N20-C21-Cl22 -77°; hydrogen bond N7-H···N20 2.00 Å, 12.4
4: C5-C6-N7-C8 23°; C6-N7-C8-O9 0°; N7-C8-N10-C11 174°; C8-N10-C11-C12 64°; C19-N20-C21-Cl22 60°; N10 on C11 axial; N20 on C11 equatorial; Cl16 on C15 equatorial; C18 on C17 axial, 19.9
5: C5-C6-N7-C8 176°; C6-N7-C8-O9 -2°; N7-C8-N10-C11 -29°; C8-N10-C11-C12 -53°; C19-N20-C21-Cl22 81°; N10 on C11 axial; N20 on C11 equatorial; Cl16 on C15 equatorial; C18 on C17 axial; hydrogen bond N7-H···N20 2.07 Å, 21.3

### OB(O/C=N/[C@H]1CC[C@@H]2NCCC[C@H]12)c1ccccn1

1: H21-O1-B2-O3 0°; O1-B2-O3-C4 -2°; B2-O3-C4-N5 1°; C4-N5-C6-C7 127°; O1-B2-C15-C16 -180°; C8 on C9 equatorial; C6 on C14 axial; hydrogen bond O1-H···N5 1.85 Å, 0.0
2: H21-O1-B2-O3 1°; O1-B2-O3-C4 -1°; B2-O3-C4-N5 -1°; C4-N5-C6-C7 124°; O1-B2-C15-C16 -2°; hydrogen bond O1-H···N5 1.84 Å, 3.7
3: H21-O1-B2-O3 -180°; O1-B2-O3-C4 -2°; B2-O3-C4-N5 176°; C4-N5-C6-C7 125°; O1-B2-C15-C16 179°; hydrogen bond O1-H···N20 2.21 Å, 4.4
4: H21-O1-B2-O3 171°; O1-B2-O3-C4 159°; B2-O3-C4-N5 -59°; C4-N5-C6-C7 108°; O1-B2-C15-C16 -37°; C8 on C9 equatorial; C6 on C14 axial, 20.8
5: H21-O1-B2-O3 -172°; O1-B2-O3-C4 -158°; B2-O3-C4-N5 44°; C4-N5-C6-C7 118°; O1-B2-C15-C16 38°; C8 on C9 equatorial; C6 on C14 axial, 21.9

### COC(=O)C[P@H]Oc1ccccc1

1: C1-O2-C3-O4 -4°; O2-C3-C5-P6 -108°; C3-C5-P6-O7 59°; C5-P6-O7-C8 -61°; P6-O7-C8-C9 138°, 0.0
2: C1-O2-C3-O4 -2°; O2-C3-C5-P6 -83°; C3-C5-P6-O7 -76°; C5-P6-O7-C8 -56°; P6-O7-C8-C9 -82°, 1.5
3: C1-O2-C3-O4 2°; O2-C3-C5-P6 79°; C3-C5-P6-O7 41°; C5-P6-O7-C8 93°; P6-O7-C8-C9 -108°, 2.6
4: C1-O2-C3-O4 -3°; O2-C3-C5-P6 -55°; C3-C5-P6-O7 -59°; C5-P6-O7-C8 100°; P6-O7-C8-C9 -133°, 7.0
5: C1-O2-C3-O4 0°; O2-C3-C5-P6 160°; C3-C5-P6-O7 -76°; C5-P6-O7-C8 131°; P6-O7-C8-C9 -43°, 7.6

### CC(=O)ON1CCO[C@H](N(C)C)C1

1: C1-C2-O4-N5 -176°; C2-O4-N5-C6 -86°; O8-C9-N10-C11 68°; O4 on N5 equatorial; N10 on C9 equatorial, 0.0
2: C1-C2-O4-N5 0°; C2-O4-N5-C6 -123°; O8-C9-N10-C11 68°; O4 on N5 equatorial; N10 on C9 equatorial, 7.1
3: C1-C2-O4-N5 176°; C2-O4-N5-C6 86°; O8-C9-N10-C11 -57°; O4 on N5 axial; N10 on C9 equatorial, 7.3
4: C1-C2-O4-N5 -177°; C2-O4-N5-C6 -85°; O8-C9-N10-C11 -176°; O4 on N5 equatorial; N10 on C9 equatorial, 10.9
5: C1-C2-O4-N5 -180°; C2-O4-N5-C6 -125°; O8-C9-N10-C11 -66°; O4 on N5 equatorial; N10 on C9 equatorial, 15.6

### C[C@H]([C@H]1CCSC1)[C@@]12CCC[C@@H]1C[C@H](C(F)F)S2

1: C1-C2-C3-C4 -28°; C1-C2-C8-C9 61°; C13-C14-C15-F16 -180°, 0.0
2: C1-C2-C3-C4 -34°; C1-C2-C8-C9 -168°; C13-C14-C15-F16 176°, 2.5
3: C1-C2-C3-C4 -71°; C1-C2-C8-C9 177°; C13-C14-C15-F16 -179°, 3.6
4: C1-C2-C3-C4 -51°; C1-C2-C8-C9 -179°; C13-C14-C15-F16 63°, 5.2
5: C1-C2-C3-C4 -32°; C1-C2-C8-C9 -40°; C13-C14-C15-F16 179°, 8.5